**Calculated conformers (gas phase, atoms numbered as in the SMILES, hydrogens last, machine-learned potential, ±0.004 eV)**

NN[C@H](Nc1ccc(/C=N/O)cn1)c1ccns1

conformer,shape,relative energy (eV)
1,H19-N1-N2-C3 -93°; N1-N2-C3-N4 48°; N2-C3-N4-C5 62°; C3-N4-C5-C6 -166°; C7-C8-C9-N10 2°,0.000
2,H19-N1-N2-C3 86°; N1-N2-C3-N4 -57°; N2-C3-N4-C5 -47°; C3-N4-C5-C6 -32°; C7-C8-C9-N10 178°,0.097
3,H19-N1-N2-C3 36°; N1-N2-C3-N4 -165°; N2-C3-N4-C5 71°; C3-N4-C5-C6 -170°; C7-C8-C9-N10 -177°,0.099
4,H19-N1-N2-C3 -88°; N1-N2-C3-N4 -54°; N2-C3-N4-C5 152°; C3-N4-C5-C6 162°; C7-C8-C9-N10 1°,0.149
5,H19-N1-N2-C3 33°; N1-N2-C3-N4 -53°; N2-C3-N4-C5 -68°; C3-N4-C5-C6 -161°; C7-C8-C9-N10 -1°,0.169

NN[C@H](Nc1ccc(/C=N\O)cn1)c1ccns1

conformer,shape,relative energy (eV)
1,H19-N1-N2-C3 -89°; N1-N2-C3-N4 55°; N2-C3-N4-C5 62°; C3-N4-C5-C6 -176°; C7-C8-C9-N10 179°,0.000
2,H19-N1-N2-C3 -156°; N1-N2-C3-N4 -56°; N2-C3-N4-C5 -46°; C3-N4-C5-C6 -35°; C7-C8-C9-N10 177°,0.095
3,H19-N1-N2-C3 159°; N1-N2-C3-N4 -69°; N2-C3-N4-C5 153°; C3-N4-C5-C6 -167°; C7-C8-C9-N10 0°,0.139
4,H19-N1-N2-C3 -152°; N1-N2-C3-N4 61°; N2-C3-N4-C5 170°; C3-N4-C5-C6 165°; C7-C8-C9-N10 178°,0.140
5,H19-N1-N2-C3 29°; N1-N2-C3-N4 -54°; N2-C3-N4-C5 154°; C3-N4-C5-C6 160°; C7-C8-C9-N10 -178°,0.163

NN[C@](O)(Br)c1cncnc1

conformer,shape,relative energy (eV)
1,H12-N1-N2-C3 -155°; N1-N2-C3-O4 50°; N2-C3-O4-H15 -35°; N2-C3-C6-C7 64°,0.000
2,H12-N1-N2-C3 85°; N1-N2-C3-O4 46°; N2-C3-O4-H15 -35°; N2-C3-C6-C7 176°,0.018
3,H12-N1-N2-C3 31°; N1-N2-C3-O4 -52°; N2-C3-O4-H15 -67°; N2-C3-C6-C7 37°,0.194
4,H12-N1-N2-C3 39°; N1-N2-C3-O4 -177°; N2-C3-O4-H15 -46°; N2-C3-C6-C7 -92°,0.261
5,H12-N1-N2-C3 -145°; N1-N2-C3-O4 -175°; N2-C3-O4-H15 -53°; N2-C3-C6-C7 -103°,0.312

NN[C@](O)([C@H]1CCCC[C@H](C(N)=O)C1)[C@H]1CC[C@@H]2CC[C@@H]2[C@@H]1Br

conformer,shape,relative energy (eV)
1,H24-N1-N2-C3 -171°; N1-N2-C3-O4 -61°; N2-C3-O4-H27 168°; N2-C3-C5-C6 -70°; C9-C10-C11-N12 -19°; hydrogen bond N2-H···O13 2.20 Å,0.000
2,H24-N1-N2-C3 -146°; N1-N2-C3-O4 56°; N2-C3-O4-H27 -39°; N2-C3-C5-C6 158°; C9-C10-C11-N12 58°; hydrogen bond N1-H···O13 2.15 Å,0.060
3,H24-N1-N2-C3 -157°; N1-N2-C3-O4 -49°; N2-C3-O4-H27 86°; N2-C3-C5-C6 65°; C9-C10-C11-N12 95°,0.139
4,H24-N1-N2-C3 -141°; N1-N2-C3-O4 -25°; N2-C3-O4-H27 37°; N2-C3-C5-C6 66°; C9-C10-C11-N12 161°,0.181
5,H24-N1-N2-C3 22°; N1-N2-C3-O4 169°; N2-C3-O4-H27 -39°; N2-C3-C5-C6 52°; C9-C10-C11-N12 161°,0.218

NN[C@](O)([C@H]1CCCC[C@@H](C(N)=O)C1)[C@@H]1CC[C@H]2CC[C@H]2[C@H]1Br

conformer,shape,relative energy (eV)
1,H24-N1-N2-C3 147°; N1-N2-C3-O4 -57°; N2-C3-O4-H27 40°; N2-C3-C5-C6 172°; C9-C10-C11-N12 -127°,0.000
2,H24-N1-N2-C3 -148°; N1-N2-C3-O4 177°; N2-C3-O4-H27 73°; N2-C3-C5-C6 50°; C9-C10-C11-N12 -21°,0.013
3,H24-N1-N2-C3 106°; N1-N2-C3-O4 -23°; N2-C3-O4-H27 31°; N2-C3-C5-C6 -66°; C9-C10-C11-N12 -83°,0.025
4,H24-N1-N2-C3 91°; N1-N2-C3-O4 62°; N2-C3-O4-H27 -44°; N2-C3-C5-C6 -177°; C9-C10-C11-N12 -85°,0.081
5,H24-N1-N2-C3 92°; N1-N2-C3-O4 44°; N2-C3-O4-H27 -27°; N2-C3-C5-C6 -61°; C9-C10-C11-N12 -87°,0.125

NN[C@](O)([C@H]1CCCC[C@@H](C(N)=O)C1)[C@@H]1CC[C@@H]2CC[C@@H]2[C@@H]1Br

conformer,shape,relative energy (eV)
1,H24-N1-N2-C3 -74°; N1-N2-C3-O4 56°; N2-C3-O4-H27 164°; N2-C3-C5-C6 160°; C9-C10-C11-N12 -90°,0.000
2,H24-N1-N2-C3 -150°; N1-N2-C3-O4 -41°; N2-C3-O4-H27 66°; N2-C3-C5-C6 -56°; C9-C10-C11-N12 -137°,0.056
3,H24-N1-N2-C3 -126°; N1-N2-C3-O4 -15°; N2-C3-O4-H27 18°; N2-C3-C5-C6 71°; C9-C10-C11-N12 -92°,0.097
4,H24-N1-N2-C3 -140°; N1-N2-C3-O4 29°; N2-C3-O4-H27 -20°; N2-C3-C5-C6 -54°; C9-C10-C11-N12 -49°; C3 on C15 axial; C19 on C18 axial; C20 on C21 axial; Br23 on C22 equatorial; hydrogen bond N1-H···O13 2.07 Å,0.106
5,H24-N1-N2-C3 -88°; N1-N2-C3-O4 -173°; N2-C3-O4-H27 -45°; N2-C3-C5-C6 -82°; C9-C10-C11-N12 -80°,0.192